**Enthalpies of isomers of C15H25FN3O2PS (computed, isolated molecules, 298.15 K, from a machine-learned potential, ±1.4 kJ/mol)**

isomer: relative enthalpy (kJ/mol)
C=C[C@H]1C[C@H](F)[C@H](OC)[C@H]1CSc1nc(N)c(OCP(C)C)[nH]1: 25
C=C[C@H]1C[C@H](F)[C@H](OC)[C@@H]1CSc1nc(N)c(OCP(C)C)[nH]1: 20
C=C[C@H]1C[C@H](F)[C@@H](OC)[C@H]1CSc1nc(N)c(OCP(C)C)[nH]1: 11
C=C[C@H]1C[C@H](F)[C@@H](OC)[C@@H]1CSc1nc(N)c(OCP(C)C)[nH]1: 0